Electron affinities of radicals, calculated (isolated molecules, 298.15 K, ±0.4 kcal/mol)

radical: anion | electron affinity (kcal/mol)
- [NH]Cc1ccc(CO)s1: [NH-]Cc1ccc(CO)s1 | 30.2
- NCc1ccc(C[O])s1: NCc1ccc(C[O-])s1 | 54.3
- C1CCC[N]CC1: C1CCC[N-]CC1 | 17.3
- CN(C)CSC[S]: CN(C)CSC[S-] | 56.6
- [NH]CCC=CCl: [NH-]CCC=CCl | 23.7